# Enthalpies of homolysis, calculated (isolated molecules, 298.15 K, from a machine-learned potential, ±2 kJ/mol)

## CN(C)C=CS(C)(=O)=O

bond	radicals formed	enthalpy of homolysis (kJ/mol)
C-N	[CH3] + C[N]C=CS(C)(=O)=O	316
C-N	C[N]C + [CH]=CS(C)(=O)=O	425
C-S	[CH]=CN(C)C + C[S](=O)=O	366
C-S	CN(C)C=C[S](=O)=O + [CH3]	297
C-H	[CH2]N(C)C=CS(C)(=O)=O + [H]	385
C-H	CN(C)[C]=CS(C)(=O)=O + [H]	447
C-H	CN(C)C=[C]S(C)(=O)=O + [H]	474
C-H	[CH2]S(=O)(=O)C=CN(C)C + [H]	431

## CC#CC(=O)Cc1ccc(N)cc1

bond	radicals formed	enthalpy of homolysis (kJ/mol)
C-C	[CH3] + [C]#CC(=O)Cc1ccc(N)cc1	526
C-C	[C]#CC + Nc1ccc(C[C]=O)cc1	486
C-C	CC#C[C]=O + [CH2]c1ccc(N)cc1	292
C-C	[CH2]C(=O)C#CC + Nc1cc[c]cc1	408
C-N	CC#CC(=O)Cc1cc[c]cc1 + [NH2]	436
C-H	[CH2]C#CC(=O)Cc1ccc(N)cc1 + [H]	377
C-H	CC#CC(=O)[CH]c1ccc(N)cc1 + [H]	337
C-H	CC#CC(=O)Cc1[c]cc(N)cc1 + [H]	472
C-H	CC#CC(=O)Cc1c[c]c(N)cc1 + [H]	473
N-H	CC#CC(=O)Cc1ccc([NH])cc1 + [H]	379